**Conformers (computed, gas phase, atoms numbered as in the SMILES, hydrogens last, ±0.4 kJ/mol)**

CC(C)c1nc(C(=O)O[C@H]2CO[C@H](N(C)COC(F)(F)F)C2)cs1

conformer	shape	ΔE (kJ/mol)
1	C1-C2-C4-N5 -79°; N5-C6-C7-O8 177°; C6-C7-O9-C10 180°; C7-O9-C10-C11 79°; O12-C13-N14-C15 173°	0.0
2	C1-C2-C4-N5 -49°; N5-C6-C7-O8 5°; C6-C7-O9-C10 -178°; C7-O9-C10-C11 80°; O12-C13-N14-C15 177°	0.6
3	C1-C2-C4-N5 -59°; N5-C6-C7-O8 -1°; C6-C7-O9-C10 -180°; C7-O9-C10-C11 79°; O12-C13-N14-C15 -65°	0.8
4	C1-C2-C4-N5 -53°; N5-C6-C7-O8 3°; C6-C7-O9-C10 -179°; C7-O9-C10-C11 80°; O12-C13-N14-C15 55°	2.8
5	C1-C2-C4-N5 -57°; N5-C6-C7-O8 2°; C6-C7-O9-C10 -179°; C7-O9-C10-C11 171°; O12-C13-N14-C15 -58°	4.5

CC(C)c1nc(C(N)=O)ccc1NC[C@H]1CS[C@H]2CSCN[C@@H]2C1

conformer	shape	ΔE (kJ/mol)
1	C1-C2-C4-N5 23°; N5-C6-C7-N8 -1°; C6-C7-N8-H32 178°; C11-C12-N13-C14 -22°; C12-N13-C14-C15 -90°; C14 on C15 axial; C19 on C18 equatorial; N22 on C23 equatorial; S17 on C18 equatorial; C24 on C23 equatorial	0.0
2	C1-C2-C4-N5 -119°; N5-C6-C7-N8 0°; C6-C7-N8-H32 1°; C11-C12-N13-C14 -16°; C12-N13-C14-C15 -176°; C14 on C15 axial; C19 on C18 equatorial; N22 on C23 equatorial; S17 on C18 equatorial; C24 on C23 equatorial	13.0
3	C1-C2-C4-N5 -103°; N5-C6-C7-N8 0°; C6-C7-N8-H32 -179°; C11-C12-N13-C14 -12°; C12-N13-C14-C15 87°	21.4
4	C1-C2-C4-N5 -103°; N5-C6-C7-N8 0°; C6-C7-N8-H32 0°; C11-C12-N13-C14 -12°; C12-N13-C14-C15 180°	26.9
5	C1-C2-C4-N5 25°; N5-C6-C7-N8 0°; C6-C7-N8-H32 -179°; C11-C12-N13-C14 15°; C12-N13-C14-C15 174°	28.6

CC(C)c1nc(C(N)=O)ccc1NC[C@H]1CS[C@@H]2CSCN[C@@H]2C1

conformer	shape	ΔE (kJ/mol)
1	C1-C2-C4-N5 103°; N5-C6-C7-N8 0°; C6-C7-N8-H32 0°; C11-C12-N13-C14 16°; C12-N13-C14-C15 175°; C14 on C15 equatorial; C19 on C18 equatorial; N22 on C23 axial; S17 on C18 axial; C24 on C23 equatorial	0.0
2	C1-C2-C4-N5 -117°; N5-C6-C7-N8 0°; C6-C7-N8-H32 -1°; C11-C12-N13-C14 -28°; C12-N13-C14-C15 -86°; C14 on C15 equatorial; C19 on C18 equatorial; N22 on C23 axial; S17 on C18 axial; C24 on C23 equatorial	13.5
3	C1-C2-C4-N5 102°; N5-C6-C7-N8 -1°; C6-C7-N8-H32 2°; C11-C12-N13-C14 22°; C12-N13-C14-C15 -120°	25.9
4	C1-C2-C4-N5 -102°; N5-C6-C7-N8 0°; C6-C7-N8-H32 -179°; C11-C12-N13-C14 -22°; C12-N13-C14-C15 -88°	31.6